# Electron affinities of radicals (computed, gas phase, 298.15 K, ±2 kJ/mol)

radical,anion,electron affinity (kJ/mol)
C[N]C(=O)n1ncc(CCl)c1OC(=O)Sc1nnns1,C[N-]C(=O)n1ncc(CCl)c1OC(=O)Sc1nnns1,373
O=C[CH]OC(=O)NCBr,O=C[CH-]OC(=O)NCBr,210